Acidities (computed, isolated molecules, 298.15 K, machine-learned potential, ±2 kJ/mol)

**CC(=[N+]=[N-])S(C)=O**

| ion formed | atom | deprotonation enthalpy (kJ/mol) |
| --- | --- | --- |
| [CH2-]S(=O)C(C)=[N+]=[N-] | C | 1540 |

**Cc1ccc(C(N)=O)cc1**

| ion formed | atom | deprotonation enthalpy (kJ/mol) |
| --- | --- | --- |
| Cc1ccc(C([NH-])=O)cc1 | N | 1485 |